Tautomers (computed, gas phase, 298.15 K, from a machine-learned potential, ±0.4 kcal/mol)

tautomer A: tautomer B, ΔH (A to B) (kcal/mol), ΔG (A to B) (kcal/mol), B at equilibrium (%)
Cc1cc(C(N)=O)n[nH]1: CC1=CC(=C(N)O)N=N1, 26.5, 27.2, <1
Cc1cc(C(N)=O)n[nH]1: Cc1cc(C(=N)O)n[nH]1, 13.0, 13.6, <1
Cc1cc(C(N)=O)n[nH]1: CC1=CC(C(N)=O)N=N1, 28.3, 28.9, <1
Cc1cc(C=O)n[nH]1: CC1=CC(C=O)N=N1, 30.9, 30.7, <1
Cc1cc(C=O)n[nH]1: CC1=CC(=CO)N=N1, 23.1, 23.6, <1